# Bond lengths and angles, calculated (isolated molecules, atoms numbered as in the SMILES, hydrogens last)

## C[C@]12C[C@H](C(=O)O)C[C@@H]1NCC[C@@H]2Cl

bond,length (Å)
C1-C2,1.527
C2-C3,1.528
C3-C4,1.568
C4-C5,1.505
C5=O6,1.204
C5-O7,1.350
C4-C8,1.540
C8-C9,1.520
C9-N10,1.444
N10-C11,1.463
C11-C12,1.538
C12-C13,1.523
C13-Cl14,1.801
C9-C2,1.547
C13-C2,1.521
C1-H15,1.089
C1-H16,1.089
C1-H17,1.089
C3-H18,1.089
C3-H19,1.091
C4-H20,1.089
O7-H21,0.966
C8-H22,1.088
C8-H23,1.090
C9-H24,1.099
N10-H25,1.013
C11-H26,1.093
C11-H27,1.089
C12-H28,1.090
C12-H29,1.090
C13-H30,1.091

angle,value (degrees)
C1-C2-C3,110.0
C1-C2-C9,112.3
C1-C2-C13,112.5
C3-C2-C9,100.6
C3-C2-C13,115.8
C9-C2-C13,105.1
C2-C3-C4,104.4
C3-C4-C5,111.0
C3-C4-C8,106.5
C5-C4-C8,113.1
C4-C5-O6,126.7
C4-C5-O7,111.1
O6-C5-O7,122.1
C4-C8-C9,103.3

## C[C@]12C[C@@H](C=O)SCC[C@H]1CC[C@H]2/C=N\c1ncco1

bond,length (Å)
C1-C2,1.529
C2-C3,1.531
C3-C4,1.520
C4-C5,1.511
C5=O6,1.208
C4-S7,1.826
S7-C8,1.808
C8-C9,1.549
C9-C10,1.529
C10-C11,1.531
C11-C12,1.523
C12-C13,1.540
C13-C14,1.499
C14=N15,1.278
N15-C16,1.378
C16:N17,1.299
N17:C18,1.390
C18:C19,1.349
C19:O20,1.366
C10-C2,1.556
O20:C16,1.351
C13-C2,1.586
C1-H21,1.091
C1-H22,1.091
C1-H23,1.089
C3-H24,1.090
C3-H25,1.094
C4-H26,1.091
C5-H27,1.103
C8-H28,1.089
C8-H29,1.090
C9-H30,1.093
C9-H31,1.091
C10-H32,1.090
C11-H33,1.091
C11-H34,1.090
C12-H35,1.093
C12-H36,1.089
C13-H37,1.089
C14-H38,1.090
C18-H39,1.075
C19-H40,1.073

angle,value (degrees)
C1-C2-C3,109.8
C1-C2-C10,108.8
C1-C2-C13,108.5
C3-C2-C10,114.9
C3-C2-C13,110.2
C10-C2-C13,104.4
C2-C3-C4,117.1
C3-C4-C5,112.2
C3-C4-S7,115.1
C5-C4-S7,102.6
C4-C5-O6,123.9
C4-S7-C8,98.3
S7-C8-C9,115.8
C8-C9-C10,115.9

## C[C@]12C[C@@H](C=O)SCC[C@H]1CC[C@@H]2/C=N/c1ncco1

bond,length (Å)
C1-C2,1.531
C2-C3,1.529
C3-C4,1.521
C4-C5,1.510
C5=O6,1.208
C4-S7,1.823
S7-C8,1.806
C8-C9,1.544
C9-C10,1.528
C10-C11,1.550
C11-C12,1.527
C12-C13,1.526
C13-C14,1.485
C14=N15,1.280
N15-C16,1.384
C16:N17,1.298
N17:C18,1.386
C18:C19,1.351
C19:O20,1.364
C10-C2,1.567
O20:C16,1.350
C13-C2,1.558
C1-H21,1.089
C1-H22,1.090
C1-H23,1.092
C3-H24,1.094
C3-H25,1.090
C4-H26,1.091
C5-H27,1.103
C8-H28,1.089
C8-H29,1.090
C9-H30,1.092
C9-H31,1.092
C10-H32,1.090
C11-H33,1.089
C11-H34,1.092
C12-H35,1.089
C12-H36,1.091
C13-H37,1.093
C14-H38,1.093
C18-H39,1.075
C19-H40,1.072

angle,value (degrees)
C1-C2-C3,110.3
C1-C2-C10,109.5
C1-C2-C13,110.7
C3-C2-C10,115.0
C3-C2-C13,108.4
C10-C2-C13,102.6
C2-C3-C4,116.4
C3-C4-C5,113.1
C3-C4-S7,114.9
C5-C4-S7,103.0
C4-C5-O6,123.9
C4-S7-C8,99.2
S7-C8-C9,116.2
C8-C9-C10,117.3